# Bond lengths and angles, computed (isolated molecules, atoms numbered as in the SMILES, hydrogens last)

## CS[C@](N)(O)CC1CC1

bond	length (Å)
C1-S2	1.802
S2-C3	1.835
C3-N4	1.430
C3-O5	1.418
C3-C6	1.526
C6-C7	1.503
C7-C8	1.510
C8-C9	1.504
C9-C7	1.499

angle	value (degrees)
C1-S2-C3	100.9
S2-C3-N4	108.6
S2-C3-O5	104.9
S2-C3-C6	113.1
N4-C3-O5	110.0
N4-C3-C6	109.2
O5-C3-C6	110.9
C3-C6-C7	114.3
C6-C7-C8	119.9
C6-C7-C9	119.1
C8-C7-C9	60.0
C7-C8-C9	59.7
C8-C9-C7	60.4

## CS[C@](N)(O)CO

bond	length (Å)
C1-S2	1.805
S2-C3	1.837
C3-N4	1.426
C3-O5	1.409
C3-C6	1.523
C6-O7	1.413

angle	value (degrees)
C1-S2-C3	101.6
S2-C3-N4	109.8
S2-C3-O5	105.3
S2-C3-C6	110.6
N4-C3-O5	111.7
N4-C3-C6	110.1
O5-C3-C6	109.3
C3-C6-O7	110.4

## CS[C@](N)(O)C[Si](C)(C)C

bond	length (Å)
C1-S2	1.799
S2-C3	1.836
C3-N4	1.439
C3-O5	1.424
C3-C6	1.518
C6-Si7	1.892
Si7-C8	1.872
Si7-C9	1.870
Si7-C10	1.865

angle	value (degrees)
C1-S2-C3	100.7
S2-C3-N4	102.7
S2-C3-O5	110.0
S2-C3-C6	113.3
N4-C3-O5	114.2
N4-C3-C6	110.5
O5-C3-C6	106.2
C3-C6-Si7	117.9
C6-Si7-C8	112.9
C6-Si7-C9	105.6
C6-Si7-C10	110.3
C8-Si7-C9	109.0
C8-Si7-C10	109.4
C9-Si7-C10	109.5

## CS[C@](N)(O)Cc1ccccc1

bond	length (Å)
C1-S2	1.801
S2-C3	1.831
C3-N4	1.433
C3-O5	1.419
C3-C6	1.528
C6-C7	1.506
C7:C8	1.396
C8:C9	1.389
C9:C10	1.392
C10:C11	1.390
C11:C12	1.392
C12:C7	1.395

angle	value (degrees)
C1-S2-C3	102.3
S2-C3-N4	109.4
S2-C3-O5	104.5
S2-C3-C6	111.6
N4-C3-O5	114.9
N4-C3-C6	110.4
O5-C3-C6	105.9
C3-C6-C7	113.2
C6-C7-C8	120.8
C6-C7-C12	120.5
C8-C7-C12	118.7
C7-C8-C9	120.6
C8-C9-C10	120.2
C9-C10-C11	119.6

## CSC[C@](N)(O)C(=O)O

bond	length (Å)
C1-S2	1.804
S2-C3	1.800
C3-C4	1.539
C4-N5	1.438
C4-O6	1.408
C4-C7	1.538
C7=O8	1.203
C7-O9	1.329

angle	value (degrees)
C1-S2-C3	101.5
S2-C3-C4	115.1
C3-C4-N5	109.7
C3-C4-O6	111.2
C3-C4-C7	106.6
N5-C4-O6	112.2
N5-C4-C7	108.9
O6-C4-C7	108.0
C4-C7-O8	121.5
C4-C7-O9	114.7
O8-C7-O9	123.7

## CSC[C@](N)(O)C(C)C

bond	length (Å)
C1-S2	1.806
S2-C3	1.812
C3-C4	1.531
C4-N5	1.447
C4-O6	1.429
C4-C7	1.536
C7-C8	1.526
C7-C9	1.525

angle	value (degrees)
C1-S2-C3	100.5
S2-C3-C4	113.5
C3-C4-N5	109.2
C3-C4-O6	108.5
C3-C4-C7	110.7
N5-C4-O6	112.6
N5-C4-C7	110.7
O6-C4-C7	105.0
C4-C7-C8	111.3
C4-C7-C9	112.9
C8-C7-C9	110.1